Bond strengths of [N-]=[N+]=CC1CCCC1 (computed, isolated molecules, 298.15 K, ±0.5 kcal/mol)

bond	radicals formed	bond dissociation enthalpy (kcal/mol)
C-H	[N-]=[N+]=CC1[CH]CCC1 + [H] (hydrogen atom)	96.7
C-H	[N-]=[N+]=CC1C[CH]CC1 + [H] (hydrogen atom)	96.6
C-H	[N-]=[N+]=[C]C1CCCC1 + [H] (hydrogen atom)	95.5
C-C	[CH]=[N+]=[N-] + [CH]1CCCC1	82.9
C-H	[N-]=[N+]=C[C]1CCCC1 + [H] (hydrogen atom)	69.6